**Bond dissociation enthalpies (computed, gas phase, 298.15 K, machine-learned potential, ±2 kJ/mol)**

**c1ccc(C2CCO2)cc1**

bond: radicals formed | bond dissociation enthalpy (kJ/mol)
C-H: c1ccc([C]2CCO2)cc1 + [H] | 345
C-H: [CH]1CC(c2ccccc2)O1 + [H] | 400
C-C: [c]1ccccc1 + [CH]1CCO1 | 421
C-H: [CH]1COC1c1ccccc1 + [H] | 428
C-H: [c]1cccc(C2CCO2)c1 + [H] | 471
C-H: [c]1ccccc1C1CCO1 + [H] | 471
C-H: [c]1ccc(C2CCO2)cc1 + [H] | 472

**NC(C(=O)NCO)c1ccccc1**

C-C: N[CH]c1ccccc1 + O=[C]NCO | 300
C-N: [NH2] + O=C([CH]c1ccccc1)NCO | 304
C-H: N[C](C(=O)NCO)c1ccccc1 + [H] | 321
C-C: N[CH]C(=O)NCO + [c]1ccccc1 | 371
C-O: [CH2]NC(=O)C(N)c1ccccc1 + [OH] | 387
C-H: NC(C(=O)N[CH]O)c1ccccc1 + [H] | 389
C-N: [NH]C(=O)C(N)c1ccccc1 + [CH2]O | 417
C-N: NC([C]=O)c1ccccc1 + [NH]CO | 420
N-H: [NH]C(C(=O)NCO)c1ccccc1 + [H] | 423
O-H: NC(C(=O)NC[O])c1ccccc1 + [H] | 450
N-H: NC(C(=O)[N]CO)c1ccccc1 + [H] | 468
C-H: NC(C(=O)NCO)c1c[c]ccc1 + [H] | 472
C-H: NC(C(=O)NCO)c1cc[c]cc1 + [H] | 473
C-H: NC(C(=O)NCO)c1[c]cccc1 + [H] | 475